Computed bonds broken and formed (isolated molecules, 298.15 K, bond dissociation enthalpies in kJ/mol, machine-learned potential, ±1.8 kJ/mol)

CN=C=S + ClCl (chlorine) -> S=C=NCCl + Cl (hydrogen chloride); broken C-H in CN=C=S 382, Cl-Cl in ClCl (chlorine) 242; formed C-Cl in S=C=NCCl 301, H-Cl in Cl (hydrogen chloride) 431; ΔH 624 - 732 = -108 kJ/mol

COC(=O)CN=C=S + N (ammonia) -> NCN=C=S + COC=O (methyl formate); broken C-C in COC(=O)CN=C=S 341, N-H in N (ammonia) 449; formed C-N in NCN=C=S 331, C-H in COC=O (methyl formate) 416; ΔH 790 - 747 = 43 kJ/mol

COCN=C=S + O (water) -> CO (methanol) + OCN=C=S; broken C-O in COCN=C=S 354, O-H in O (water) 496; formed C-O in CO (methanol) 384, O-H in OCN=C=S 442; ΔH 850 - 826 = 24 kJ/mol